Conformers, calculated (isolated molecules, atoms numbered as in the SMILES, hydrogens last, ±0.4 kJ/mol)

**NC(=O)[C@]12CN[C@H](NO)C[C@H]1CC[C@@H](COc1c[nH]nn1)C2**

{"conformer": "1", "shape": "H23-N1-C2-O3 -173°; N1-C2-C4-C5 -151°; N6-C7-N8-O9 164°; C7-N8-O9-H30 126°; C13-C14-C15-O16 -79°; hydrogen bond N1-H···N21 2.25 Å; hydrogen bond N6-H···O3 2.16 Å", "energy_above_the_lowest_kj_per_mol": 0.0}
{"conformer": "2", "shape": "H23-N1-C2-O3 -4°; N1-C2-C4-C5 -143°; N6-C7-N8-O9 164°; C7-N8-O9-H30 125°; C13-C14-C15-O16 -170°; hydrogen bond N6-H···O3 2.19 Å", "energy_above_the_lowest_kj_per_mol": 7.1}
{"conformer": "3", "shape": "H23-N1-C2-O3 160°; N1-C2-C4-C5 60°; N6-C7-N8-O9 -178°; C7-N8-O9-H30 -125°; C13-C14-C15-O16 -63°; hydrogen bond N1-H···N6 2.11 Å", "energy_above_the_lowest_kj_per_mol": 9.9}
{"conformer": "4", "shape": "H23-N1-C2-O3 12°; N1-C2-C4-C5 -34°; N6-C7-N8-O9 167°; C7-N8-O9-H30 123°; C13-C14-C15-O16 -174°", "energy_above_the_lowest_kj_per_mol": 13.0}
{"conformer": "5", "shape": "H23-N1-C2-O3 166°; N1-C2-C4-C5 -39°; N6-C7-N8-O9 53°; C7-N8-O9-H30 -38°; C13-C14-C15-O16 -59°; hydrogen bond O9-H···N6 2.13 Å", "energy_above_the_lowest_kj_per_mol": 16.1}

**NC(=O)[C@]12CN[C@H](NO)C[C@@H]1CC[C@H](COc1c[nH]nn1)C2**

{"conformer": "1", "shape": "H23-N1-C2-O3 12°; N1-C2-C4-C5 -62°; N6-C7-N8-O9 -178°; C7-N8-O9-H30 -125°; C13-C14-C15-O16 -179°; C2 on C4 axial; C22 on C4 equatorial; N8 on C7 equatorial; C12 on C11 equatorial; C2 on C4 axial; C5 on C4 equatorial; C10 on C11 equatorial; C15 on C14 axial", "energy_above_the_lowest_kj_per_mol": 0.0}
{"conformer": "2", "shape": "H23-N1-C2-O3 -7°; N1-C2-C4-C5 -63°; N6-C7-N8-O9 -179°; C7-N8-O9-H30 -126°; C13-C14-C15-O16 66°; C2 on C4 axial; C22 on C4 equatorial; N8 on C7 equatorial; C12 on C11 equatorial; C2 on C4 axial; C5 on C4 equatorial; C10 on C11 equatorial; C15 on C14 axial", "energy_above_the_lowest_kj_per_mol": 2.9}
{"conformer": "3", "shape": "H23-N1-C2-O3 -9°; N1-C2-C4-C5 120°; N6-C7-N8-O9 -177°; C7-N8-O9-H30 -125°; C13-C14-C15-O16 62°; C2 on C4 axial; C22 on C4 equatorial; N8 on C7 equatorial; C12 on C11 equatorial; C2 on C4 axial; C5 on C4 equatorial; C10 on C11 equatorial; C15 on C14 axial", "energy_above_the_lowest_kj_per_mol": 4.0}
{"conformer": "4", "shape": "H23-N1-C2-O3 163°; N1-C2-C4-C5 -63°; N6-C7-N8-O9 -179°; C7-N8-O9-H30 -125°; C13-C14-C15-O16 -66°; C2 on C4 axial; C22 on C4 equatorial; N8 on C7 equatorial; C12 on C11 equatorial; C2 on C4 axial; C5 on C4 equatorial; C10 on C11 equatorial; C15 on C14 axial", "energy_above_the_lowest_kj_per_mol": 9.1}
{"conformer": "5", "shape": "H23-N1-C2-O3 172°; N1-C2-C4-C5 41°; N6-C7-N8-O9 -55°; C7-N8-O9-H30 -123°; C13-C14-C15-O16 67°; hydrogen bond N1-H···N6 1.97 Å", "energy_above_the_lowest_kj_per_mol": 9.6}

**NC(=O)[C@]12CN[C@H](NO)C[C@@H]1CC[C@@H](COc1c[nH]nn1)C2**

{"conformer": "1", "shape": "H23-N1-C2-O3 170°; N1-C2-C4-C5 41°; N6-C7-N8-O9 71°; C7-N8-O9-H30 -130°; C13-C14-C15-O16 65°; C2 on C4 axial; C22 on C4 equatorial; N8 on C7 equatorial; C12 on C11 equatorial; C2 on C4 axial; C5 on C4 equatorial; C10 on C11 equatorial; C15 on C14 equatorial; hydrogen bond N1-H···N6 1.94 Å", "energy_above_the_lowest_kj_per_mol": 0.0}
{"conformer": "2", "shape": "H23-N1-C2-O3 -169°; N1-C2-C4-C5 21°; N6-C7-N8-O9 71°; C7-N8-O9-H30 -130°; C13-C14-C15-O16 171°; C2 on C4 axial; C22 on C4 equatorial; N8 on C7 equatorial; C12 on C11 equatorial; C2 on C4 axial; C5 on C4 equatorial; C10 on C11 equatorial; C15 on C14 equatorial; hydrogen bond N1-H···N6 1.94 Å", "energy_above_the_lowest_kj_per_mol": 2.6}
{"conformer": "3", "shape": "H23-N1-C2-O3 169°; N1-C2-C4-C5 44°; N6-C7-N8-O9 -55°; C7-N8-O9-H30 -123°; C13-C14-C15-O16 63°; C2 on C4 axial; C22 on C4 equatorial; N8 on C7 equatorial; C12 on C11 equatorial; C2 on C4 axial; C5 on C4 equatorial; C10 on C11 equatorial; C15 on C14 equatorial; hydrogen bond N1-H···N6 1.97 Å", "energy_above_the_lowest_kj_per_mol": 5.0}
{"conformer": "4", "shape": "H23-N1-C2-O3 -175°; N1-C2-C4-C5 -62°; N6-C7-N8-O9 -56°; C7-N8-O9-H30 -118°; C13-C14-C15-O16 67°; C2 on C4 axial; C22 on C4 equatorial; N8 on C7 equatorial; C12 on C11 equatorial; C2 on C4 axial; C5 on C4 equatorial; C10 on C11 equatorial; C15 on C14 equatorial", "energy_above_the_lowest_kj_per_mol": 10.6}
{"conformer": "5", "shape": "H23-N1-C2-O3 -10°; N1-C2-C4-C5 3°; N6-C7-N8-O9 -55°; C7-N8-O9-H30 42°; C13-C14-C15-O16 -63°; C2 on C4 axial; C22 on C4 equatorial; N8 on C7 equatorial; C12 on C11 equatorial; C2 on C4 axial; C5 on C4 equatorial; C10 on C11 equatorial; C15 on C14 equatorial; hydrogen bond N1-H···N6 2.07 Å; hydrogen bond O9-H···N6 2.22 Å", "energy_above_the_lowest_kj_per_mol": 11.4}

**C#CC/C=C/C=N/C=C**

{"conformer": "1", "shape": "C2-C3-C4-C5 0°; C4-C5-C6-N7 -180°; C6-N7-C8-C9 180°", "energy_above_the_lowest_kj_per_mol": 0.0}
{"conformer": "2", "shape": "C2-C3-C4-C5 126°; C4-C5-C6-N7 -179°; C6-N7-C8-C9 -180°", "energy_above_the_lowest_kj_per_mol": 2.0}
{"conformer": "3", "shape": "C2-C3-C4-C5 0°; C4-C5-C6-N7 0°; C6-N7-C8-C9 -180°", "energy_above_the_lowest_kj_per_mol": 8.3}
{"conformer": "4", "shape": "C2-C3-C4-C5 -125°; C4-C5-C6-N7 1°; C6-N7-C8-C9 180°", "energy_above_the_lowest_kj_per_mol": 12.7}

18
C#CC/C=C/C=N/C=C conformer 1, 0.0 kJ/mol
C 0.107 -3.345 2.147
C -0.406 -2.281 2.383
C -1.024 -0.986 2.650
C -0.828 0.032 1.563
C -0.158 -0.166 0.422
C -0.024 0.883 -0.570
N 0.614 0.691 -1.666
C 0.678 1.775 -2.545
C 1.320 1.681 -3.712
H 0.559 -4.283 1.943
H -0.629 -0.586 3.587
H -2.095 -1.127 2.816
H -1.281 1.000 1.749
H 0.306 -1.118 0.202
H -0.492 1.848 -0.343
H 0.188 2.702 -2.247
H 1.364 2.522 -4.386
H 1.801 0.756 -3.995

18
C#CC/C=C/C=N/C=C conformer 2, 2.0 kJ/mol
C 4.142 -0.663 -2.029
C 3.305 0.139 -1.700
C 2.265 1.091 -1.307
C 0.952 0.411 -1.050
C 0.258 0.535 0.086
C -1.014 -0.130 0.287
N -1.674 0.009 1.378
C -2.887 -0.677 1.465
C -3.649 -0.592 2.558
H 4.886 -1.364 -2.314
H 2.581 1.636 -0.418
H 2.147 1.824 -2.109
H 0.565 -0.211 -1.850
H 0.622 1.141 0.907
H -1.386 -0.755 -0.532
H -3.192 -1.284 0.613
H -4.586 -1.124 2.620
H -3.334 0.013 3.395

18
C#CC/C=C/C=N/C=C conformer 3, 8.3 kJ/mol
C 2.104 -1.069 -3.554
C 2.209 -0.397 -2.560
C 2.319 0.411 -1.349
C 1.130 0.338 -0.435
C 0.031 -0.390 -0.655
C -1.099 -0.423 0.273
N -1.115 0.246 1.366
C -2.256 0.125 2.159
C -2.365 0.784 3.316
H 2.020 -1.657 -4.434
H 3.210 0.106 -0.795
H 2.487 1.454 -1.627
H 1.188 0.930 0.470
H -0.050 -0.990 -1.552
H -1.948 -1.053 -0.009
H -3.056 -0.525 1.805
H -3.249 0.687 3.927
H -1.562 1.423 3.654

18
C#CC/C=C/C=N/C=C conformer 4, 12.7 kJ/mol
C -1.027 1.289 3.986
C -0.233 1.473 3.099
C 0.713 1.679 2.001
C 0.369 0.847 0.801
C 1.226 -0.001 0.222
C 0.899 -0.801 -0.956
N -0.238 -0.732 -1.542
C -0.420 -1.553 -2.656
C -1.574 -1.559 -3.328
H -1.724 1.128 4.770
H 0.699 2.737 1.727
H 1.724 1.449 2.340
H -0.628 0.950 0.391
H 2.222 -0.124 0.630
H 1.679 -1.474 -1.326
H 0.411 -2.189 -2.960
H -1.709 -2.196 -4.188
H -2.389 -0.923 -3.013

**C#CC/C=C/C=N\C=C**

{"conformer": "1", "shape": "C2-C3-C4-C5 0°; C4-C5-C6-N7 -179°; C6-N7-C8-C9 -179°", "energy_above_the_lowest_kj_per_mol": 0.0}
{"conformer": "2", "shape": "C2-C3-C4-C5 -124°; C4-C5-C6-N7 179°; C6-N7-C8-C9 180°", "energy_above_the_lowest_kj_per_mol": 4.2}
{"conformer": "3", "shape": "C2-C3-C4-C5 -1°; C4-C5-C6-N7 -39°; C6-N7-C8-C9 160°", "energy_above_the_lowest_kj_per_mol": 13.4}

18
C#CC/C=C/C=N\C=C conformer 1, 0.0 kJ/mol
C 3.339 0.512 -0.273
C 2.592 1.103 0.465
C 1.673 1.809 1.354
C 0.242 1.370 1.241
C -0.218 0.417 0.422
C -1.639 0.086 0.404
N -2.261 -0.803 -0.285
C -1.559 -1.629 -1.167
C -2.218 -2.540 -1.889
H 4.008 0.001 -0.919
H 1.733 2.881 1.153
H 2.006 1.682 2.387
H -0.455 1.888 1.892
H 0.476 -0.098 -0.227
H -2.258 0.681 1.073
H -0.482 -1.537 -1.263
H -1.690 -3.188 -2.573
H -3.289 -2.636 -1.795

18
C#CC/C=C/C=N\C=C conformer 2, 4.2 kJ/mol
C -1.905 -0.634 4.008
C -1.549 -1.079 2.947
C -1.083 -1.594 1.658
C 0.119 -0.845 1.163
C 0.186 -0.235 -0.027
C 1.401 0.465 -0.433
N 1.658 1.089 -1.525
C 0.699 1.169 -2.539
C 0.983 1.824 -3.669
H -2.225 -0.248 4.943
H -0.833 -2.651 1.775
H -1.888 -1.533 0.925
H 0.974 -0.807 1.830
H -0.671 -0.263 -0.685
H 2.202 0.451 0.303
H -0.274 0.705 -2.412
H 0.256 1.898 -4.463
H 1.951 2.286 -3.797

18
C#CC/C=C/C=N\C=C conformer 3, 13.4 kJ/mol
C 2.429 -0.613 3.049
C 2.212 -0.782 1.876
C 1.936 -0.980 0.456
C 0.532 -0.642 0.038
C -0.435 -0.219 0.858
C -1.824 0.047 0.452
N -2.277 0.584 -0.621
C -1.400 1.132 -1.564
C -1.790 1.317 -2.828
H 2.632 -0.467 4.080
H 2.144 -2.020 0.191
H 2.633 -0.379 -0.131
H 0.318 -0.790 -1.014
H -0.224 -0.136 1.918
H -2.578 -0.262 1.173
H -0.410 1.435 -1.237
H -1.118 1.753 -3.552
H -2.780 1.023 -3.145

**C#CC/C=C\C=N\C=C**

{"conformer": "1", "shape": "C2-C3-C4-C5 -126°; C4-C5-C6-N7 -179°; C6-N7-C8-C9 -180°", "energy_above_the_lowest_kj_per_mol": 0.0}
{"conformer": "2", "shape": "C2-C3-C4-C5 -122°; C4-C5-C6-N7 -179°; C6-N7-C8-C9 180°", "energy_above_the_lowest_kj_per_mol": 0.0}
{"conformer": "3", "shape": "C2-C3-C4-C5 165°; C4-C5-C6-N7 9°; C6-N7-C8-C9 -180°", "energy_above_the_lowest_kj_per_mol": 3.9}
{"conformer": "4", "shape": "C2-C3-C4-C5 -157°; C4-C5-C6-N7 -14°; C6-N7-C8-C9 180°", "energy_above_the_lowest_kj_per_mol": 4.1}

18
C#CC/C=C\C=N\C=C conformer 1, 0.0 kJ/mol
C 3.753 2.280 -0.061
C 2.799 1.791 0.487
C 1.651 1.164 1.143
C 1.630 -0.322 0.908
C 0.619 -1.040 0.399
C -0.660 -0.516 -0.042
N -1.559 -1.308 -0.501
C -2.760 -0.722 -0.907
C -3.757 -1.464 -1.394
H 4.590 2.718 -0.546
H 1.718 1.354 2.217
H 0.735 1.639 0.797
H 2.539 -0.841 1.187
H 0.731 -2.110 0.289
H -0.843 0.560 0.020
H -2.858 0.359 -0.812
H -3.644 -2.535 -1.480
H -4.684 -1.008 -1.706

18
C#CC/C=C\C=N\C=C conformer 2, 0.0 kJ/mol
C 3.772 -1.730 1.254
C 2.640 -1.826 0.853
C 1.272 -1.930 0.342
C 1.121 -1.213 -0.971
C 0.269 -0.215 -1.248
C -0.664 0.389 -0.315
N -1.443 1.334 -0.700
C -2.301 1.866 0.264
C -3.147 2.855 -0.038
H 4.767 -1.646 1.612
H 1.035 -2.987 0.199
H 0.578 -1.552 1.090
H 1.781 -1.557 -1.758
H 0.254 0.208 -2.243
H -0.688 0.033 0.718
H -2.258 1.452 1.271
H -3.178 3.255 -1.041
H -3.808 3.264 0.710

18
C#CC/C=C\C=N\C=C conformer 3, 3.9 kJ/mol
C -1.423 -3.210 -2.348
C -1.092 -2.224 -1.739
C -0.713 -1.034 -0.978
C -1.616 -0.809 0.202
C -1.375 0.010 1.239
C -0.200 0.847 1.435
N 0.699 1.032 0.536
C 1.768 1.857 0.892
C 2.755 2.119 0.031
H -1.706 -4.077 -2.889
H -0.737 -0.157 -1.628
H 0.322 -1.106 -0.647
H -2.542 -1.369 0.208
H -2.113 0.056 2.029
H -0.114 1.334 2.412
H 1.772 2.280 1.896
H 3.578 2.757 0.312
H 2.739 1.694 -0.962

18
C#CC/C=C\C=N\C=C conformer 4, 4.1 kJ/mol
C -3.676 -1.495 -1.376
C -2.709 -0.902 -0.969
C -1.527 -0.181 -0.498
C -0.726 0.390 -1.634
C 0.578 0.709 -1.604
C 1.486 0.572 -0.475
N 1.098 0.359 0.731
C 2.105 0.239 1.693
C 1.810 0.025 2.978
H -4.529 -2.022 -1.723
H -0.901 -0.828 0.113
H -1.836 0.627 0.169
H -1.263 0.550 -2.561
H 1.025 1.090 -2.513
H 2.554 0.669 -0.702
H 3.138 0.324 1.360
H 0.781 -0.057 3.296
H 2.593 -0.068 3.714